## Bonds broken and formed (computed, isolated molecules, 298.15 K, bond dissociation enthalpies in kJ/mol, machine-learned potential, ±2 kJ/mol)

COC(=O)C=CC=CC(F)(F)F + Br -> COC(=O)C=CBr + C=CC(F)(F)F: ΔH 55 kJ/mol
  broken: C-C in COC(=O)C=CC=CC(F)(F)F 501, Br-H in Br 365
  formed: C-Br in COC(=O)C=CBr 339, C-H in C=CC(F)(F)F 472

CC(C)(C)C(N)(O)CCc1ccccc1 + Cl -> CC(C)(C)C(N)(O)C(Cl)Cc1ccccc1 + [H][H]: ΔH 64 kJ/mol
  broken: C-H in CC(C)(C)C(N)(O)CCc1ccccc1 409, Cl-H in Cl 431
  formed: C-Cl in CC(C)(C)C(N)(O)C(Cl)Cc1ccccc1 341, H-H in [H][H] 435

CSc1coc(-c2ccccc2)n1 + C -> Cc1coc(-c2ccccc2)n1 + CS: ΔH -2 kJ/mol
  broken: C-S in CSc1coc(-c2ccccc2)n1 387, C-H in C 438
  formed: C-C in Cc1coc(-c2ccccc2)n1 467, S-H in CS 360

CN(C)c1ccnc(C=O)c1 + C -> CN(C)C + O=Cc1ccccn1: ΔH 50 kJ/mol
  broken: N-C in CN(C)c1ccnc(C=O)c1 412, C-H in C 438
  formed: N-C in CN(C)C 330, C-H in O=Cc1ccccn1 470